## Calculated geometry (isolated molecules, Å, at the energy minimum)

35
C17H14O4
O 3.4461 -0.8573 3.8753
C -3.2017 1.6765 -2.1692
C -3.4117 2.8639 -3.1166
H 3.1224 -2.2545 6.0594
H 1.0242 1.1494 0.1633
C 2.4858 -1.5375 3.6104
H 2.7519 -3.9637 5.6949
C -1.3855 2.0123 -3.6011
C 3.1100 -3.0237 5.2919
C 0.3972 -2.0265 2.2807
C -0.8410 0.5379 -1.7802
C -1.2659 -0.1977 -0.5575
C -0.2550 -0.5485 0.4882
O 2.1865 -2.6747 4.2548
C 0.7749 1.0320 -3.5200
H -4.3675 2.8579 -3.6304
H 0.1260 2.3852 -5.0827
H 4.1105 -3.1344 4.8830
H 1.1578 -0.2605 -1.8565
C 1.5063 -1.2189 2.5361
C -1.7578 1.3526 -2.4366
H 0.2311 -2.9104 2.8772
H -3.8303 0.8248 -2.4276
O -2.4332 -0.5102 -0.3996
C 1.7269 -0.0728 1.7766
C -0.1313 1.8681 -4.1703
H -3.2839 3.8133 -2.5949
H -1.3604 -2.2833 1.0668
H 1.7604 0.8900 -3.9403
H -3.4065 1.9297 -1.1318
C 0.8540 0.2577 0.7495
H 2.5848 0.5439 2.0020
C 0.4370 0.3846 -2.3371
C -0.4846 -1.6833 1.2679
O -2.3774 2.7779 -4.1256
SMILES: COC(=O)c1ccc(C(=O)c2cccc3c2CCO3)cc1

40
C16H19N3O2
O -4.9605 -1.2102 1.7941
C 1.2420 1.4712 -0.9396
C -3.0144 -0.9258 0.5027
C -1.0332 -0.6184 -0.8388
C 4.2099 -1.2962 -0.8352
H 4.9083 0.0643 1.2899
H 3.8378 -1.2548 1.8104
H -2.8567 -1.5187 -1.5426
O -4.9994 -1.9614 -0.3192
H -2.8918 -0.2295 2.5274
C 3.8765 -0.2833 1.2926
H 3.8752 -1.3078 -1.8705
C -2.3702 -0.3387 1.5887
H 1.7679 -1.5599 0.6170
C -2.3403 -1.0627 -0.7103
C -0.3765 -0.0324 0.2473
H -6.3559 -2.7468 1.7528
N 1.3699 1.8967 -3.2084
C 1.5050 3.1920 -2.9443
C -1.0587 0.1010 1.4556
H 3.2844 0.4294 1.8645
N 1.2414 1.0366 -2.1991
H 1.3844 3.1401 0.4175
H 1.6377 4.7760 -1.4867
H 1.7727 -1.1577 -1.1062
H -6.6106 -1.4244 2.9265
C -6.3085 -1.6733 1.9158
H 1.3304 0.8884 1.0869
C 1.9920 -0.7670 -0.1138
C 1.3821 2.8229 -0.6163
H -0.5185 -0.7085 -1.7854
H -0.5590 0.5537 2.3028
H 1.6058 3.8268 -3.8133
C 1.0626 0.4241 0.1355
H 4.1665 -2.3229 -0.4389
H 5.2477 -0.9666 -0.8106
H -6.9456 -1.1760 1.1895
C -4.4110 -1.4234 0.5865
N 3.3905 -0.3719 -0.0717
C 1.5203 3.7151 -1.6530
SMILES: COC(=O)c1ccc([C@@H](CN(C)C)c2cccnn2)cc1

34
C11H12N4O6S
C 0.1076 2.7127 -0.3274
H 2.6263 -2.7168 -4.2771
H -2.4347 -0.5365 -0.4632
C 1.6671 -2.2150 -1.9048
O 1.3389 2.8556 0.1302
O 1.0099 -2.6798 -2.9768
H 2.4207 -0.9998 0.3076
N 1.3659 2.0316 -1.8612
H -2.0680 -0.8988 3.0830
H -2.6789 0.7987 1.3422
O 2.8500 -2.3722 -1.7296
H 1.0286 0.2636 1.9268
C 1.3549 -0.8998 0.1609
N 2.1435 2.3739 -0.9500
O -0.8903 4.4495 1.2477
H 1.1771 -3.6594 -4.7281
H -0.4846 2.2765 2.6237
C -0.8034 -0.0663 0.8459
O -0.5716 0.3396 3.8344
C -1.3760 -0.6590 -0.2759
C 0.7745 -1.4871 -0.9632
C 1.8373 -3.3720 -3.9184
H -1.0390 -1.8094 -2.0593
H -2.6126 0.6837 3.6989
O -2.4235 2.9372 -0.0266
H 2.2840 -4.2474 -3.4548
C 0.5723 -0.1930 1.0603
C -1.6802 0.7458 1.7739
N 0.0382 2.2230 -1.5226
H -0.6501 0.0208 4.7343
C -1.8140 0.1591 3.1702
C -0.5948 -1.3684 -1.1803
N -1.2207 2.1298 1.9452
S -1.2544 3.1795 0.7342
SMILES: COC(=O)c1ccc([C@@H](CO)NS(=O)(=O)c2nnno2)cc1

48
C18H24N2O4
H -1.8068 2.0194 1.1685
H 5.0639 3.5287 2.6350
H -2.7895 -7.4661 -4.2754
C 2.3541 4.0756 2.4556
H -2.3578 2.7313 -0.3708
H -1.9538 0.5212 -1.4885
H 3.2955 6.0105 2.5567
C -0.1458 0.5359 -0.2664
H -0.0445 2.4510 -1.2998
H 2.2570 3.2222 3.1349
H 4.6462 3.2749 0.2665
N 0.6603 2.8451 0.5836
C -1.2326 -2.6547 0.2365
H -3.5706 -0.2259 0.1761
H 0.5384 2.6672 1.5670
O -0.5850 -6.4223 -1.5426
H -1.0399 -7.3589 -3.9318
H -2.6811 -1.0455 2.1624
C -1.4719 -5.7048 -1.9360
C -1.6821 0.5569 -0.4327
H 5.5268 5.1351 2.0651
H -0.1907 -4.5311 0.0434
H 4.0858 4.9376 0.1132
C -1.6803 2.0130 0.0855
O -2.3000 -6.0427 -2.9380
C -3.0501 -2.3235 -1.3044
N 2.7650 3.6425 1.1258
C -2.2667 -1.8550 -0.2503
H -2.1225 -8.1020 -2.7448
C -2.8087 -3.5679 -1.8702
H 3.6258 5.0085 3.9715
C 4.7019 4.4303 2.1392
C -0.1920 2.0814 -0.2890
C 4.1147 4.0720 0.7802
C -2.0391 -7.3302 -3.5052
O -2.1709 -0.3855 1.6882
H -3.8590 -1.7103 -1.6815
H 0.4544 0.0321 -1.0192
H 0.1227 0.1798 0.7289
C 1.9437 3.1412 0.1625
C 3.4966 4.9926 2.8918
C -1.7741 -4.3622 -1.3773
C -2.5111 -0.4745 0.3108
C -0.9884 -3.9011 -0.3231
H -0.6256 -2.2965 1.0556
H -3.4193 -3.9286 -2.6839
O 2.3108 2.9870 -0.9936
H 1.3961 4.5960 2.4201
SMILES: COC(=O)c1ccc([C@@H](O)[C@H]2C[C@@H](NC(=O)N3CCCC3)C2)cc1

36
C13H15BrN4O3
H -0.6513 -2.3527 5.3756
O 3.5988 2.0864 -1.3161
C 1.4809 1.1531 -0.9077
H 4.2630 3.1189 -2.9901
H -1.6615 1.0292 2.6040
O 2.4577 1.2915 -3.0779
H 0.2919 0.2689 -2.4346
N -1.8446 -0.5392 -1.0220
C -1.6792 0.2255 1.8706
H 0.6289 1.3676 2.3553
N -1.1563 -0.8616 3.9859
H -1.8022 -0.1065 -3.1075
H -1.3421 -2.3428 -0.1349
C -0.6841 0.1503 -0.5168
C -0.8409 -2.9124 3.2066
H 5.4010 2.9302 -1.6251
H 2.4773 1.9516 0.8183
H -2.5636 1.1179 -2.0642
C -1.7315 -1.9530 -1.0662
C -0.8467 -2.1075 4.3480
N -1.3236 -0.9512 2.6759
C -0.5921 0.4802 0.8407
H -2.8769 -0.2234 0.4605
O -2.9613 0.1303 1.3646
H -2.6829 -2.3992 -1.3335
H 5.0439 1.5545 -2.7073
C 0.5591 1.1193 1.3039
C 4.6434 2.4439 -2.2284
C -2.4264 0.0521 -2.2258
H -3.3964 -0.4095 -2.4024
Br -0.4828 -2.6572 -2.4679
C 2.5389 1.5028 -1.8935
C 0.3476 0.5050 -1.3826
N -1.1427 -2.1523 2.1530
C 1.5961 1.4511 0.4484
H -0.6392 -3.9618 3.0930
SMILES: COC(=O)c1ccc([C@@H](O)n2nccn2)c(N(C)CBr)c1

32
C14H13NO4
O -0.3861 3.3242 -0.4158
C -0.7832 -0.1349 0.5114
N -2.1732 -0.3388 0.4650
C 1.2079 1.2215 0.3152
C -0.1643 1.0496 0.0886
O -1.9070 1.9334 -1.2984
O 5.1915 -3.3448 3.1400
H 3.2969 -4.0335 3.1544
H 4.1005 -1.2733 1.9455
H -1.0159 -1.0964 -1.9121
H -0.5095 5.2874 -0.8448
C -0.9290 2.1126 -0.6128
H -3.8169 -0.9023 -0.5646
H 1.6705 2.1440 -0.0014
O -2.7652 -2.0673 -2.6516
C 4.0119 -3.2340 2.8874
C -2.7401 -0.7506 -0.5931
H 1.5096 -2.8855 2.3018
C -1.0584 4.3885 -1.0988
H 3.0246 0.3961 1.0642
H -2.2515 -0.5167 -4.0116
C -0.0111 -1.1106 1.1468
H -2.0894 4.4577 -0.7625
C 1.9667 0.2378 0.9155
C 1.3581 -0.9521 1.3380
C -2.0976 -1.0534 -1.8879
C -2.8209 -0.7221 -3.1154
H -0.5083 -2.0052 1.4986
C 3.4227 -2.0694 2.2228
H -3.7907 -0.2475 -3.0385
H -1.0440 4.2171 -2.1719
C 2.1016 -2.0313 1.9861
SMILES: COC(=O)c1ccc(/C=C/C=O)cc1/N=C\[C@@H]1CO1